Electron affinities of radicals (calculated, gas phase, 298.15 K, ±0.03 eV):

| radical | anion | electron affinity (eV) |
| --- | --- | --- |
| C=C(C)C1CCC=C1c1ccc([NH])cc1 | C=C(C)C1CCC=C1c1ccc([NH-])cc1 | 1.806 |